Electron affinities of radicals (calculated, gas phase, 298.15 K, ±0.02 eV)

radical                          anion                             electron affinity (eV)
[O]c1ccc2cccc(C=O)c2c1           O=Cc1cccc2ccc([O-])cc12           2.789
O=[N+]([O-])c1ccc2cccc([S])c2c1  O=[N+]([O-])c1ccc2cccc([S-])c2c1  2.946